Conformers, calculated (gas phase, atoms numbered as in the SMILES, hydrogens last, from a machine-learned potential, ±0.1 kcal/mol):

**COCCC(=N)OCc1ccc(C(F)(F)F)cc1**

conformer: shape | ΔE (kcal/mol)
1: C1-O2-C3-C4 -180°; O2-C3-C4-C5 -68°; C3-C4-C5-N6 26°; C4-C5-O7-C8 179°; C5-O7-C8-C9 -80°; hydrogen bond N6-H···O2 2.18 Å | 0.00
2: C1-O2-C3-C4 179°; O2-C3-C4-C5 67°; C3-C4-C5-N6 -24°; C4-C5-O7-C8 177°; C5-O7-C8-C9 -178°; hydrogen bond N6-H···O2 2.19 Å | 0.49
3: C1-O2-C3-C4 107°; O2-C3-C4-C5 -66°; C3-C4-C5-N6 98°; C4-C5-O7-C8 172°; C5-O7-C8-C9 -79° | 0.59
4: C1-O2-C3-C4 179°; O2-C3-C4-C5 177°; C3-C4-C5-N6 -125°; C4-C5-O7-C8 179°; C5-O7-C8-C9 -85° | 1.15
5: C1-O2-C3-C4 179°; O2-C3-C4-C5 176°; C3-C4-C5-N6 -120°; C4-C5-O7-C8 -180°; C5-O7-C8-C9 -180° | 1.26

**COCCC(=N)OCc1ccccc1**

1: C1-O2-C3-C4 179°; O2-C3-C4-C5 68°; C3-C4-C5-N6 -24°; C4-C5-O7-C8 174°; C5-O7-C8-C9 -84°; hydrogen bond N6-H···O2 2.19 Å | 0.00
2: C1-O2-C3-C4 179°; O2-C3-C4-C5 68°; C3-C4-C5-N6 -24°; C4-C5-O7-C8 177°; C5-O7-C8-C9 -179°; hydrogen bond N6-H···O2 2.20 Å | 0.12
3: C1-O2-C3-C4 180°; O2-C3-C4-C5 179°; C3-C4-C5-N6 -115°; C4-C5-O7-C8 -180°; C5-O7-C8-C9 -177° | 0.83
4: C1-O2-C3-C4 -180°; O2-C3-C4-C5 179°; C3-C4-C5-N6 -111°; C4-C5-O7-C8 -178°; C5-O7-C8-C9 -179° | 0.94
5: C1-O2-C3-C4 67°; O2-C3-C4-C5 60°; C3-C4-C5-N6 -19°; C4-C5-O7-C8 178°; C5-O7-C8-C9 178°; hydrogen bond N6-H···O2 2.18 Å | 1.12

**COCCOC(=N)CC#N**

1: C1-O2-C3-C4 -178°; O2-C3-C4-O5 71°; C3-C4-O5-C6 -178°; C4-O5-C6-N7 -2°; O5-C6-C8-C9 179° | 0.00
2: C1-O2-C3-C4 76°; O2-C3-C4-O5 62°; C3-C4-O5-C6 -101°; C4-O5-C6-N7 -9°; O5-C6-C8-C9 177° | 0.66
3: C1-O2-C3-C4 74°; O2-C3-C4-O5 58°; C3-C4-O5-C6 80°; C4-O5-C6-N7 3°; O5-C6-C8-C9 -178° | 1.18
4: C1-O2-C3-C4 179°; O2-C3-C4-O5 -66°; C3-C4-O5-C6 -82°; C4-O5-C6-N7 2°; O5-C6-C8-C9 66° | 2.25
5: C1-O2-C3-C4 79°; O2-C3-C4-O5 -76°; C3-C4-O5-C6 -81°; C4-O5-C6-N7 -3°; O5-C6-C8-C9 -64° | 2.50